Geometry, calculated (isolated molecules, Å, at the energy minimum)

20
C5H10O4S
H 1.982 2.311 -1.831
H 1.126 -2.405 0.948
O 0.608 0.189 0.642
C -1.553 -0.516 -0.090
H -1.524 1.097 1.399
C -2.148 0.553 0.704
C 0.074 -2.136 0.908
H -0.488 -2.974 0.497
H 0.496 1.318 -1.928
H -3.209 0.529 0.912
H -0.281 -1.935 1.917
H 0.605 2.637 -0.733
S 1.876 0.776 -0.104
O 2.524 -0.280 -0.810
H -2.195 -1.315 -0.446
O -1.814 0.753 -0.679
C 1.158 1.875 -1.272
C -0.108 -0.913 0.039
H 0.306 -1.094 -0.954
O 2.564 1.530 0.881

Structure: C[C@H](OS(C)(=O)=O)[C@H]1CO1

20
C5H10O4S
H -0.372 -0.417 1.104
H 1.835 -1.337 1.885
O -1.643 -1.840 -2.285
C 1.434 -1.582 0.903
O 0.021 -0.861 -0.882
C 1.162 0.837 0.334
C 0.490 -0.495 0.444
S -1.535 -0.985 -1.159
H 1.879 2.515 1.568
O -2.198 -1.296 0.066
H 0.530 1.523 2.328
H -1.734 1.327 -0.821
C -1.971 0.648 -1.636
H 0.904 -2.530 0.963
O 0.291 1.968 0.265
C 1.089 1.789 1.439
H -1.411 0.902 -2.531
H -3.038 0.636 -1.840
H 2.007 0.886 -0.345
H 2.259 -1.688 0.200

Structure: C[C@H](OS(C)(=O)=O)[C@@H]1CO1

20
C4H10O4S2
H 0.027 -2.403 2.377
C 0.206 -2.045 1.367
H 0.495 3.564 0.788
O -0.354 2.205 -1.555
H -0.512 2.149 1.268
H 1.078 -1.396 1.339
H -0.292 -1.006 -2.680
O -1.291 0.060 1.860
S -1.249 -1.094 0.928
H 1.250 2.133 1.550
C -0.641 -0.427 -0.661
C -0.473 -1.488 -1.722
O 2.069 2.020 -1.074
H 0.314 -2.889 0.689
O 0.603 0.238 -0.442
H -1.401 0.302 -0.942
H -1.375 -2.094 -1.799
S 0.717 1.817 -0.698
C 0.453 2.484 0.902
H 0.374 -2.131 -1.494

Structure: C[C@H](OS(C)(=O)=O)[S@@](C)=O

27
C9H13NO3S
H 3.750 0.965 -0.175
H -3.480 -0.785 -2.871
C -0.125 -1.460 2.237
N -3.475 -0.246 -2.022
C -2.000 1.108 -0.657
O 2.007 -0.388 1.149
O 2.188 -1.255 3.367
H 1.616 1.621 0.877
H 0.194 -2.399 1.795
H 2.899 -0.101 -1.300
C 0.327 0.494 -0.383
C -0.747 1.332 -0.100
H 2.655 1.647 -1.393
H -0.597 -1.633 3.201
H -2.823 1.770 -0.420
S 1.305 -0.488 2.561
C -2.208 0.025 -1.511
C 1.663 0.727 0.259
H -0.606 2.163 0.580
C -1.133 -0.826 -1.792
H -4.084 0.551 -2.083
H -1.283 -1.675 -2.446
C 2.818 0.813 -0.713
H 0.927 -1.268 -1.461
O 0.889 0.815 2.967
C 0.114 -0.590 -1.237
H -0.789 -0.915 1.573

Structure: C[C@H](OS(C)(=O)=O)c1ccc(N)cc1

22
C7H10O4S
S -1.045 0.141 2.059
H -0.552 0.469 -3.457
C 0.717 -0.008 -0.584
C -0.008 0.627 -2.544
C 1.195 -2.355 0.153
C 0.816 -0.949 0.558
H 0.910 2.596 -2.563
O -0.471 -1.088 1.240
O -0.026 -0.403 -1.658
C -2.049 0.957 0.868
H 2.172 -2.344 -0.325
C 0.728 1.660 -2.066
H -1.422 1.323 0.060
O -1.894 -0.423 3.045
H 1.232 -2.994 1.032
H -2.789 0.248 0.508
H 0.465 -2.754 -0.547
O 0.037 0.998 2.422
H 1.522 -0.533 1.274
H -2.530 1.783 1.384
C 1.200 1.245 -0.780
H 1.793 1.804 -0.078

Structure: C[C@H](OS(C)(=O)=O)c1ccco1

21
C5H12O3S
H -1.719 -1.057 3.884
H 1.545 0.668 -0.016
C -0.003 0.445 -1.483
O -0.795 -0.254 0.656
H -1.715 0.532 3.067
H 1.855 2.497 -1.714
H 3.304 1.508 -1.566
C -0.810 -0.601 -0.755
C -1.252 -0.448 3.114
H 2.223 1.288 -2.939
C 1.466 0.463 -1.084
H 1.891 -0.531 -1.243
H -1.847 -0.620 -1.087
H -0.373 -1.593 -0.866
C 2.259 1.497 -1.870
H -0.452 1.425 -1.312
S -1.538 -1.282 1.599
H -0.182 -0.378 3.278
H -0.093 0.237 -2.552
O -0.834 -2.522 1.591
O -2.931 -1.274 1.298

Structure: CCCCOS(C)(=O)=O